Computed conformers (isolated molecules, atoms numbered as in the SMILES, hydrogens last, ±0.004 eV)

COC(=O)C[P@](C)[C@]1(OC)C[C@H](C)CC[C@@H]1Cc1ncsn1

conformer,shape,ΔE (eV)
1,C1-O2-C3-O4 2°; O2-C3-C5-P6 67°; C3-C5-P6-C7 177°; C5-P6-C8-O9 136°; P6-C8-O9-C10 67°; P6 on C8 equatorial; O9 on C8 axial; C13 on C12 equatorial; C17 on C16 axial,0.000
2,C1-O2-C3-O4 1°; O2-C3-C5-P6 81°; C3-C5-P6-C7 -92°; C5-P6-C8-O9 144°; P6-C8-O9-C10 66°; P6 on C8 equatorial; O9 on C8 axial; C13 on C12 equatorial; C17 on C16 axial,0.003
3,C1-O2-C3-O4 0°; O2-C3-C5-P6 96°; C3-C5-P6-C7 -78°; C5-P6-C8-O9 141°; P6-C8-O9-C10 67°; P6 on C8 equatorial; O9 on C8 axial; C13 on C12 equatorial; C17 on C16 axial,0.016
4,C1-O2-C3-O4 -2°; O2-C3-C5-P6 -95°; C3-C5-P6-C7 -80°; C5-P6-C8-O9 49°; P6-C8-O9-C10 -94°; P6 on C8 equatorial; O9 on C8 axial; C13 on C12 equatorial; C17 on C16 axial,0.047
5,C1-O2-C3-O4 -6°; O2-C3-C5-P6 -118°; C3-C5-P6-C7 179°; C5-P6-C8-O9 -74°; P6-C8-O9-C10 -69°; P6 on C8 equatorial; O9 on C8 axial; C13 on C12 equatorial; C17 on C16 axial,0.092

COC(=O)C[P@](C)[C@]1(OC)C[C@@H](C)CC[C@@H]1Cc1ncsn1

conformer,shape,ΔE (eV)
1,C1-O2-C3-O4 7°; O2-C3-C5-P6 109°; C3-C5-P6-C7 52°; C5-P6-C8-O9 60°; P6-C8-O9-C10 105°; P6 on C8 axial; O9 on C8 equatorial; C13 on C12 equatorial; C17 on C16 equatorial,0.000
2,C1-O2-C3-O4 -2°; O2-C3-C5-P6 -95°; C3-C5-P6-C7 -81°; C5-P6-C8-O9 93°; P6-C8-O9-C10 -83°; P6 on C8 axial; O9 on C8 equatorial; C13 on C12 equatorial; C17 on C16 equatorial,0.038
3,C1-O2-C3-O4 -3°; O2-C3-C5-P6 -78°; C3-C5-P6-C7 -134°; C5-P6-C8-O9 173°; P6-C8-O9-C10 164°; P6 on C8 axial; O9 on C8 equatorial; C13 on C12 equatorial; C17 on C16 equatorial,0.057
4,C1-O2-C3-O4 8°; O2-C3-C5-P6 113°; C3-C5-P6-C7 60°; C5-P6-C8-O9 49°; P6-C8-O9-C10 88°,0.099
5,C1-O2-C3-O4 -7°; O2-C3-C5-P6 -116°; C3-C5-P6-C7 174°; C5-P6-C8-O9 -67°; P6-C8-O9-C10 -74°,0.237